# Geometry of CC(=O)Oc1ccc(OC(F)(F)F)o1, C7H5F3O4, computed (gas phase, Å, at the energy minimum)

19
CC(=O)Oc1ccc(OC(F)(F)F)o1 C7H5F3O4
O 1.715 2.429 0.680
H -0.626 2.873 -1.000
H -0.615 -4.030 0.438
C -0.923 -2.408 -0.904
O 0.934 0.309 0.309
O 0.001 -1.629 -0.260
F 2.431 3.612 2.334
C -0.636 -3.851 -0.634
C -0.287 1.903 -0.688
F 0.976 2.080 2.755
H -1.400 -4.457 -1.106
C 0.769 1.641 0.105
H -1.706 0.408 -1.628
F 0.382 3.868 1.734
C 1.368 2.989 1.872
C -0.853 0.620 -1.017
C -0.065 -0.283 -0.385
H 0.344 -4.106 -1.032
O -1.807 -1.965 -1.575

Rotational constants (GHz): 2.099, 0.301, 0.281